Calculated proton affinities (gas phase, 298.15 K, ±0.02 eV)

CCC1(C)CCCCC1(SCCO)S(C)(=O)=O:

ion formed: atom, proton affinity (eV)
CCC1(C)CCCCC1(SCCO)S(C)(=O)=[OH+]: O, 9.321
CCC1(C)CCCCC1([SH+]CCO)S(C)(=O)=O: S, 8.975

CCC1(CC)SC1Cl:

CCC1(CC)[SH+]C1Cl: S, 8.581

CCC1(CCO)CCSCO1:

CCC1(CCO)CCSC[OH+]1: O, 9.366
CCC1(CCO)CC[SH+]CO1: S, 8.839

CCC1(CF)OCC(NC(=O)c2cnsn2)CC(Br)S1:

CCC1(CF)OCC(NC(=[OH+])c2cnsn2)CC(Br)S1: O, 9.325
CCC1(CF)OCC(NC(=O)c2cns[nH+]2)CC(Br)S1: N, 8.725
CCC1(CF)OCC(NC(=O)c2c[nH+]sn2)CC(Br)S1: N, 8.612
CCC1(CF)OCC(NC(=O)c2cnsn2)CC(Br)[SH+]1: S, 8.522

CCC1(COC)CNC1:

CCC1(COC)C[NH2+]C1: N, 10.248

CCC1(CSC2CSCCC(CN)C2)CN1:

CCC1(CSC2CSCCC(C[NH3+])C2)CN1: N, 10.353
CCC1(CSC2CSCCC(CN)C2)C[NH2+]1: N, 10.333
CCC1(C[SH+]C2CSCCC(CN)C2)CN1: S, 9.124
CCC1(CSC2C[SH+]CCC(CN)C2)CN1: S, 8.957